Reaction enthalpies from bond strengths, calculated (isolated molecules, 298.15 K, bond dissociation enthalpies in kcal/mol, ±0.5 kcal/mol)

NN1CCCC1=O + hydrogen chloride (Cl) -> O=C1CCCN1Cl + ammonia (N): ΔH 7.9 kcal/mol
  broken: N-N in NN1CCCC1=O 76.0, Cl-H in hydrogen chloride (Cl) 103.0
  formed: N-Cl in O=C1CCCN1Cl 63.9, N-H in ammonia (N) 107.2